Calculated conformers of O=CC[C@H](/C=N\O)c1nc[nH]n1 (isolated molecules, atoms numbered as in the SMILES, hydrogens last, ±0.1 kcal/mol)

conformer	shape	energy above the lowest (kcal/mol)
1	O1-C2-C3-C4 -5°; C2-C3-C4-C5 63°; C3-C4-C5-N6 75°; C5-N6-O7-H18 177°; C3-C4-C8-N9 -31°	0.00
2	O1-C2-C3-C4 -124°; C2-C3-C4-C5 -59°; C3-C4-C5-N6 93°; C5-N6-O7-H18 179°; C3-C4-C8-N9 64°	1.77
3	O1-C2-C3-C4 126°; C2-C3-C4-C5 -68°; C3-C4-C5-N6 91°; C5-N6-O7-H18 -179°; C3-C4-C8-N9 69°	1.81
4	O1-C2-C3-C4 132°; C2-C3-C4-C5 64°; C3-C4-C5-N6 74°; C5-N6-O7-H18 178°; C3-C4-C8-N9 -78°	1.99
5	O1-C2-C3-C4 -2°; C2-C3-C4-C5 -64°; C3-C4-C5-N6 -69°; C5-N6-O7-H18 -178°; C3-C4-C8-N9 173°	2.11